A distorted molecule: calculated positions (Å) and forces (eV/Å, ±0.009); atoms in the order of the SMILES, hydrogens last

## COC(=O)CO/C=C/Cl

Energy above the relaxed shape: 0.25 eV

16
positions, forces
C 2.42 0.79 -0.22 -2.01 1.55 1.37
O 1.16 0.20 -0.67 2.26 -1.20 -0.07
C 0.12 0.92 -0.51 -2.16 0.44 -0.86
O 0.08 2.03 -0.07 0.13 1.02 0.62
C -1.16 0.27 -1.07 0.19 -0.24 0.75
O -1.15 -1.14 -0.95 -0.05 0.14 -0.54
C -1.20 -1.64 0.30 0.19 -1.84 -1.63
C -1.28 -0.96 1.41 -0.06 0.09 1.17
Cl -1.33 -1.80 2.90 -0.02 -0.37 0.67
H 3.16 0.06 -0.40 0.82 -0.65 -0.27
H 2.30 1.02 0.90 0.37 -0.29 -1.54
H 2.56 1.75 -0.76 0.18 -0.69 0.35
H -1.26 0.48 -2.12 0.18 0.11 -0.25
H -2.02 0.70 -0.55 0.13 0.04 0.03
H -1.15 -2.74 0.26 -0.09 0.73 0.24
H -1.31 0.08 1.52 -0.05 1.14 -0.05